Geometry (calculated, isolated molecules, Å, at the energy minimum)

O=C/C(=N/O)c1cn[nH]n1, C4H4N4O2:

14
O=C/C(=N/O)c1cn[nH]n1
N 1.448 1.567 -0.524
O 0.926 2.471 0.332
C -0.231 -0.121 0.148
H -2.491 0.157 2.186
C 0.912 0.388 -0.599
C 1.606 -0.467 -1.587
C -0.861 -1.380 0.117
N -0.881 0.641 1.040
N -1.833 -0.150 1.492
H -0.625 -2.245 -0.471
O 1.286 -1.607 -1.836
H 2.450 0.034 -2.082
H 0.165 2.077 0.805
N -1.873 -1.366 0.980

Rotational constants (GHz): 1.932, 1.316, 0.783

O=C/C(=N/O)n1cnnc1Oc1nn[nH]c1/C=C(/O)c1nnon1, C9H6N10O5:

30
O=C/C(=N/O)n1cnnc1Oc1nn[nH]c1/C=C(/O)c1nnon1
H 1.337 -2.556 -2.986
C 2.468 0.754 -0.938
N -1.195 -1.471 -1.314
C 0.597 -2.026 -2.415
H 0.653 -1.779 3.476
N -3.402 1.002 1.152
H -4.072 0.858 1.888
C -0.581 -0.777 2.427
C -2.225 0.362 0.958
N 0.177 1.642 2.156
N -2.614 1.933 -0.590
N 1.478 0.194 3.210
H -2.322 -1.668 1.755
N 1.192 2.284 2.506
N 0.762 -0.713 -2.010
C -1.762 0.982 -0.176
C 0.347 0.339 2.583
C 1.871 0.126 -2.146
O 2.052 1.411 3.180
H 2.493 -0.006 -5.049
C -0.399 -0.453 -1.332
O 1.948 -0.300 -4.313
C -1.741 -0.755 1.755
O -0.582 0.777 -0.839
O -0.201 -1.917 3.052
O 2.136 0.449 0.180
H 3.252 1.491 -1.155
N -0.540 -2.491 -2.009
N -3.628 1.950 0.235
N 2.497 0.356 -3.240

Rotational constants (GHz): 0.331, 0.221, 0.180

O=C/C(=N\O)n1cnnc1Oc1nn[nH]c1/C=C(\O)c1nnon1, C9H6N10O5:

30
O=C/C(=N\O)n1cnnc1Oc1nn[nH]c1/C=C(\O)c1nnon1
C 0.075 -0.846 4.354
N 2.438 1.141 -0.511
C -1.189 -0.748 -1.395
C 0.492 -0.365 -4.010
H 1.801 0.747 4.418
C 0.439 -0.630 1.941
N -0.646 1.815 -3.703
H 0.060 3.140 -4.783
C -0.501 0.580 -3.402
N 2.069 0.847 0.738
C 0.892 -0.348 -0.561
H -3.281 0.968 -3.074
H -0.352 -1.347 1.777
N -1.420 0.070 -2.470
O 0.287 -1.552 -4.022
N -3.285 -0.265 -1.346
N -1.247 -2.043 5.501
C 1.088 -0.089 0.779
N 0.363 -0.503 5.575
C -2.763 0.340 -2.371
N -2.263 -0.960 -0.707
N -0.923 -1.802 4.318
O 0.031 -1.253 -1.111
O 0.230 2.198 -4.706
H 1.381 0.100 -4.444
N 1.711 0.404 -1.314
O 1.721 0.631 3.465
C 0.746 -0.282 3.199
O -0.463 -1.248 6.344
H 2.508 1.300 1.522

Rotational constants (GHz): 0.511, 0.121, 0.107